**Calculated tautomers (gas phase, 298.15 K, from a machine-learned potential, ±1.5 kJ/mol)**

tautomer A      tautomer B        ΔH (A to B) (kJ/mol)  ΔG (A to B) (kJ/mol)
ON=Cc1ccnnc1    O=NCc1ccnnc1      76.8                  74.5
ON=Cc1ccnnc1    O=NC=C1C=CNN=C1   72.3                  73.7
ON=Cc1ccnnc1    ON=C=C1C=CNN=C1   122.6                 117.3
ON=Cc1ccns1     O=NCc1ccns1       83.6                  79.0
ON=Cc1ccns1     ON=C=C1C=CNS1     197.9                 191.8
ON=Cc1ccns1     O=NC=C1C=CNS1     132.9                 130.3
ON=Cc1ccoc1     O=NCc1ccoc1       78.5                  74.1
ON=Cc1ccsn1     O=NCc1ccsn1       77.5                  74.8
ON=Cc1ccsn1     O=NC=C1C=CSN1     127.6                 127.2
ON=Cc1ccsn1     ON=C=C1C=CSN1     209.4                 204.1
ON=Cc1cnc[nH]1  ONC=C1C=NC=N1     62.3                  63.9
ON=Cc1cnc[nH]1  O=NCc1cnc[nH]1    88.7                  84.0
ON=Cc1cnc[nH]1  O=NCc1c[nH]cn1    85.8                  80.9
ON=Cc1cnc[nH]1  ON=Cc1c[nH]cn1    4.7                   4.5
ON=Cc1cnco1     O=NCc1cnco1       77.3                  72.8
ON=Cc1cncs1     O=NCc1cncs1       81.3                  77.3
ON=Cc1cnno1     O=NC=C1C=NNO1     147.7                 147.8
ON=Cc1cnno1     O=NCc1cnno1       75.6                  70.7
ON=Cc1cnno1     ON=C=C1C=NNO1     209.9                 205.7
ON=Cc1cnoc1     O=NCc1cnoc1       81.3                  76.9
ON=Cc1conc1O    O=c1[nH]occ1C=NO  15.9                  15.2
ON=Cc1conc1O    O=NCc1conc1O      83.1                  78.3
ON=Cc1conc1O    O=NCc1co[nH]c1=O  99.9                  94.7
ON=Cc1cscn1     O=NCc1cscn1       77.5                  73.5
ON=Cc1ncc[nH]1  ONC=C1N=CC=N1     62.4                  64.2
ON=Cc1ncc[nH]1  O=NC=C1NC=CN1     103.8                 102.5
ON=Cc1ncc[nH]1  O=NCc1ncc[nH]1    86.9                  81.7